## Computed enthalpies of isomers (isolated molecules, 298.15 K)

### C5H9F4NO (±0.5 kcal/mol)

{"isomer": "CN(C)C[C@H](F)OC(F)(F)F", "delta_h_relative_to_the_lowest_isomer_listed_kcal_per_mol": 8.5}
{"isomer": "CN(C)[C@H](F)COC(F)(F)F", "delta_h_relative_to_the_lowest_isomer_listed_kcal_per_mol": 7.3}
{"isomer": "NC[C@H](CCF)OC(F)(F)F", "delta_h_relative_to_the_lowest_isomer_listed_kcal_per_mol": 0.0}

### C10H13NO2 (±0.6 kcal/mol)

{"isomer": "COc1ccc([C@H]2N[C@@H]2OC)cc1", "delta_h_relative_to_the_lowest_isomer_listed_kcal_per_mol": 59.3}
{"isomer": "COCCO/C=C\\c1ccncc1", "delta_h_relative_to_the_lowest_isomer_listed_kcal_per_mol": 51.6}
{"isomer": "CC#C[C@H]1CC[C@H](NC(C)=O)C1=O", "delta_h_relative_to_the_lowest_isomer_listed_kcal_per_mol": 37.8}
{"isomer": "CN(C)COc1cccc(C=O)c1", "delta_h_relative_to_the_lowest_isomer_listed_kcal_per_mol": 34.3}
{"isomer": "NC/C=C(\\O)COc1ccccc1", "delta_h_relative_to_the_lowest_isomer_listed_kcal_per_mol": 33.7}
{"isomer": "CC(C)(C)OC(=O)c1cccnc1", "delta_h_relative_to_the_lowest_isomer_listed_kcal_per_mol": 3.1}
{"isomer": "C[C@H](CO)NC(=O)c1ccccc1", "delta_h_relative_to_the_lowest_isomer_listed_kcal_per_mol": 3.0}
{"isomer": "CCc1cccc(NCC(=O)O)c1", "delta_h_relative_to_the_lowest_isomer_listed_kcal_per_mol": 0.0}

### C7H17N3 (±0.2 kcal/mol)

{"isomer": "CN[C@H]1[C@@H](C)CC[C@H]1NN", "delta_h_relative_to_the_lowest_isomer_listed_kcal_per_mol": 1.1}
{"isomer": "CN[C@H]1[C@H](NN)CC[C@H]1C", "delta_h_relative_to_the_lowest_isomer_listed_kcal_per_mol": 0.9}
{"isomer": "CN[C@H]1[C@H](C)CC[C@@H]1NN", "delta_h_relative_to_the_lowest_isomer_listed_kcal_per_mol": 0.2}
{"isomer": "CN[C@@H]1[C@H](NN)CC[C@H]1C", "delta_h_relative_to_the_lowest_isomer_listed_kcal_per_mol": 0.0}

### C9H11BN2O4 (±0.3 kcal/mol)

{"isomer": "C/N=C(\\CB(O)O)c1ccc([N+](=O)[O-])cc1", "delta_h_relative_to_the_lowest_isomer_listed_kcal_per_mol": 2.1}
{"isomer": "C/N=C(/CB(O)O)c1ccc([N+](=O)[O-])cc1", "delta_h_relative_to_the_lowest_isomer_listed_kcal_per_mol": 0.0}

### C11H19NO2 (±0.2 kcal/mol)

{"isomer": "C[C@H]1CNC[C@H]2[C@H]1CCC[C@H]2C(=O)O", "delta_h_relative_to_the_lowest_isomer_listed_kcal_per_mol": 8.1}
{"isomer": "C[C@H]1CNC[C@H]2[C@@H]1CCC[C@H]2C(=O)O", "delta_h_relative_to_the_lowest_isomer_listed_kcal_per_mol": 2.2}
{"isomer": "C[C@H]1CNC[C@H]2[C@H]1CCC[C@@H]2C(=O)O", "delta_h_relative_to_the_lowest_isomer_listed_kcal_per_mol": 0.4}
{"isomer": "C[C@H]1CNC[C@H]2[C@@H]1CCC[C@@H]2C(=O)O", "delta_h_relative_to_the_lowest_isomer_listed_kcal_per_mol": 0.0}

### C9H11ClN4O2 (±0.7 kcal/mol)

{"isomer": "O/N=C/c1ccc(N[C@]2(Cl)CCOC2)nn1", "delta_h_relative_to_the_lowest_isomer_listed_kcal_per_mol": 15.2}
{"isomer": "CC(=O)Nc1cnncc1C[C@H](Cl)/C=N\\O", "delta_h_relative_to_the_lowest_isomer_listed_kcal_per_mol": 0.0}

### C5H7FOS (±0.18 kcal/mol)

{"isomer": "CS/C=C/[C@H](F)C=O", "delta_h_relative_to_the_lowest_isomer_listed_kcal_per_mol": 0.3}
{"isomer": "CS/C=C\\[C@H](F)C=O", "delta_h_relative_to_the_lowest_isomer_listed_kcal_per_mol": 0.0}

### C5H12O2SSi (±0.4 kcal/mol)

{"isomer": "COCCOC(=S)C[SiH3]", "delta_h_relative_to_the_lowest_isomer_listed_kcal_per_mol": 27.8}
{"isomer": "C=CCC[SiH2]S(C)(=O)=O", "delta_h_relative_to_the_lowest_isomer_listed_kcal_per_mol": 23.1}
{"isomer": "CS(=O)(=O)C[SiH2]C1CC1", "delta_h_relative_to_the_lowest_isomer_listed_kcal_per_mol": 22.2}
{"isomer": "C=C(C)[SiH2]CS(C)(=O)=O", "delta_h_relative_to_the_lowest_isomer_listed_kcal_per_mol": 15.7}
{"isomer": "C=CC[SiH2]CS(C)(=O)=O", "delta_h_relative_to_the_lowest_isomer_listed_kcal_per_mol": 14.7}
{"isomer": "CC(=O)CC[SiH2][S@](C)=O", "delta_h_relative_to_the_lowest_isomer_listed_kcal_per_mol": 12.9}
{"isomer": "C=CCCO[SiH2][S@](C)=O", "delta_h_relative_to_the_lowest_isomer_listed_kcal_per_mol": 11.6}
{"isomer": "C=C(C)CO[SiH2][S@](C)=O", "delta_h_relative_to_the_lowest_isomer_listed_kcal_per_mol": 10.0}
{"isomer": "CC(=O)C[SiH2]C[S@](C)=O", "delta_h_relative_to_the_lowest_isomer_listed_kcal_per_mol": 9.6}
{"isomer": "O=C(CCCO)SC[SiH3]", "delta_h_relative_to_the_lowest_isomer_listed_kcal_per_mol": 4.3}
{"isomer": "O=C(C[SiH3])SCCCO", "delta_h_relative_to_the_lowest_isomer_listed_kcal_per_mol": 2.4}
{"isomer": "C[Si](C)(C)[C@]1(S)O[C@H]1O", "delta_h_relative_to_the_lowest_isomer_listed_kcal_per_mol": 0.0}